Calculated tautomers (gas phase, 298.15 K, ±0.5 kcal/mol)

| tautomer A | tautomer B | ΔH (A to B) (kcal/mol) | ΔG (A to B) (kcal/mol) | B at equilibrium (%) |
| --- | --- | --- | --- | --- |
| C=C(O)OCC(=O)NCC(C)C | CC(=O)OCC(=O)NCC(C)C | -25.0 | -25.9 | >99 |
| C=C(O)OC=C(O)NCC(C)C | CC(=O)OCC(=O)NCC(C)C | -51.0 | -51.2 | >99 |
| C=C(O)OCC(O)=NCC(C)C | CC(=O)OCC(=O)NCC(C)C | -41.1 | -42.0 | >99 |
| CC(=O)OCC(O)=NCC(C)C | CC(=O)OCC(=O)NCC(C)C | -12.7 | -13.1 | >99 |
| N#Cc1ccc(C=C(N)c2ccc(Cl)cc2)cc1 | N#Cc1ccc(CC(=N)c2ccc(Cl)cc2)cc1 | 1.6 | 1.6 | 7 |
| Cc1c(B(O)O)ccc2cc(NCc3csnn3)c3n[nH]cc3c12 | Cc1c(B(O)O)ccc2cc(NCc3csnn3)c3[nH]ncc3c12 | 0.4 | 0.1 | 44 |